**Reaction energies (computed, isolated molecules, 298.15 K, ±0.4 to 1 kcal/mol)**

reaction	type	ΔH (kcal/mol)	Gibbs energy of reaction (kcal/mol)
COc1ccc(CCCc2cccs2)cc1 + ClCl → COc1ccc(CCCc2cccs2)cc1Cl + Cl	chlorination of the aromatic ring	-27.9	-27.2
COc1ccc(CCCc2cccs2)cc1 + ClCl → COc1ccc(C(Cl)CCc2cccs2)cc1 + Cl	chlorination of a saturated carbon	-30.7	-30.0
CC(=O)Nc1ccc(CO)s1 + ClCl → CC(=O)Nc1ccc(C(O)Cl)s1 + Cl	chlorination of a saturated carbon	-31.8	-30.9
CC(=O)Nc1ccc(CO)s1 + C → CC(=O)Nc1ccc(C)s1 + CO	exchange of groups with methane	4.9	2.8
N#CCC(=O)c1cccc([N+](=O)[O-])c1 + ClCl → N#CCC(=O)c1cc([N+](=O)[O-])ccc1Cl + Cl	chlorination of the aromatic ring	-24.9	-24.3
N#CCC(=O)c1cccc([N+](=O)[O-])c1 + C → Cc1cccc([N+](=O)[O-])c1 + N#CCC=O	exchange of groups with methane	8.3	4.6
CSc1coc(C(N)=O)n1 + OO → CS(=O)c1coc(C(N)=O)n1 + O	oxidation of the sulfur atom with hydrogen peroxide	-48.4	-46.8
CSc1coc(C(N)=O)n1 + ClCl → CSc1nc(C(N)=O)oc1Cl + Cl	chlorination of the aromatic ring	-24.6	-24.1
CC(=S)OCc1ccc([N+](=O)[O-])cc1 + ClCl → CC(=S)OC(Cl)c1ccc([N+](=O)[O-])cc1 + Cl	chlorination of a saturated carbon	-28.3	-27.7
CC(=S)OCc1ccc([N+](=O)[O-])cc1 + ClCl → CC(=S)OCc1ccc([N+](=O)[O-])c(Cl)c1 + Cl	chlorination of the aromatic ring	-22.1	-21.4
CC1CCNCCS1 + OO → CC1CCNCCS1=O + O	oxidation of the sulfur atom with hydrogen peroxide	-50.6	-49.3
CC1CCNCCS1 + ClCl → CC1SCCNCC1Cl + Cl	chlorination of a saturated carbon	-31.9	-31.3
CCCC(C#N)c1ccc(F)cc1 + ClCl → CCC(Cl)C(C#N)c1ccc(F)cc1 + Cl	chlorination of a saturated carbon	-29.4	-28.2
CCCC(C#N)c1ccc(F)cc1 + ClCl → CCCC(C#N)c1ccc(F)cc1Cl + Cl	chlorination of the aromatic ring	-29.0	-28.1
O=C(C=Cc1ccc(F)cc1)Cc1ccccc1 + Br → O=C(Cc1ccccc1)CC(Br)c1ccc(F)cc1	addition of hydrogen bromide to the C=C bond	-15.2	-3.3
O=C(C=Cc1ccc(F)cc1)Cc1ccccc1 + C → CC=Cc1ccc(F)cc1 + O=CCc1ccccc1	exchange of groups with methane	11.4	7.8
CP(C)(=O)CS + ClCl → CP(=O)(CS)CCl + Cl	chlorination of a saturated carbon	-25.1	-24.4
CP(C)(=O)CS + ClCl → CP(C)(=O)C(S)Cl + Cl	chlorination of a saturated carbon	-25.9	-25.1
C#CCC(N)S + [H][H] → C=CCC(N)S	hydrogenation of the C#C bond to C=C	-39.3	-30.7
C#CCC(N)S + C → C#CCC + NCS	exchange of groups with methane	6.3	3.8
O=C(F)CC(F)F + ClCl → O=C(F)CC(F)(F)Cl + Cl	chlorination of a saturated carbon	-26.7	-25.7
O=C(F)CC(F)F + C → CCC(F)F + O=CF	exchange of groups with methane	6.7	5.0